Computed conformers (isolated molecules, atoms numbered as in the SMILES, hydrogens last, from a machine-learned potential, ±0.1 kcal/mol)

**O[C@H](CC(F)F)c1ccc(C(F)(F)F)cc1**

conformer	shape	ΔE (kcal/mol)
1	H17-O1-C2-C3 -178°; O1-C2-C3-C4 61°; C2-C3-C4-F5 -180°; O1-C2-C7-C8 -145°; C9-C10-C11-F12 -145°	0.00
2	H17-O1-C2-C3 -178°; O1-C2-C3-C4 -180°; C2-C3-C4-F5 -58°; O1-C2-C7-C8 43°; C9-C10-C11-F12 156°	0.83
3	H17-O1-C2-C3 -55°; O1-C2-C3-C4 74°; C2-C3-C4-F5 62°; O1-C2-C7-C8 20°; C9-C10-C11-F12 -22°	0.93
4	H17-O1-C2-C3 -59°; O1-C2-C3-C4 -179°; C2-C3-C4-F5 -59°; O1-C2-C7-C8 42°; C9-C10-C11-F12 -31°	1.97
5	H17-O1-C2-C3 -175°; O1-C2-C3-C4 -57°; C2-C3-C4-F5 -72°; O1-C2-C7-C8 22°; C9-C10-C11-F12 154°	2.20

**O[C@H](CC(F)F)c1ccccc1**

conformer	shape	ΔE (kcal/mol)
1	H13-O1-C2-C3 178°; O1-C2-C3-C4 60°; C2-C3-C4-F5 -180°; O1-C2-C7-C8 -141°	0.00
2	H13-O1-C2-C3 178°; O1-C2-C3-C4 -180°; C2-C3-C4-F5 -178°; O1-C2-C7-C8 -138°	0.69
3	H13-O1-C2-C3 -54°; O1-C2-C3-C4 73°; C2-C3-C4-F5 -57°; O1-C2-C7-C8 -158°	1.46
4	H13-O1-C2-C3 44°; O1-C2-C3-C4 -74°; C2-C3-C4-F5 177°; O1-C2-C7-C8 16°	1.68
5	H13-O1-C2-C3 -180°; O1-C2-C3-C4 -58°; C2-C3-C4-F5 -75°; O1-C2-C7-C8 24°	2.40

**O[C@H](C[C@H]1CO1)C(F)F**

conformer	shape	ΔE (kcal/mol)
1	H10-O1-C2-C3 -37°; O1-C2-C3-C4 70°; C2-C3-C4-C5 -130°; O1-C2-C7-F8 -168°; hydrogen bond O1-H···O6 2.00 Å	0.00
2	H10-O1-C2-C3 179°; O1-C2-C3-C4 -55°; C2-C3-C4-C5 -146°; O1-C2-C7-F8 -57°	0.07
3	H10-O1-C2-C3 -36°; O1-C2-C3-C4 68°; C2-C3-C4-C5 -133°; O1-C2-C7-F8 -64°; hydrogen bond O1-H···O6 2.00 Å	0.79
4	H10-O1-C2-C3 -177°; O1-C2-C3-C4 164°; C2-C3-C4-C5 -138°; O1-C2-C7-F8 -60°	1.89
5	H10-O1-C2-C3 -174°; O1-C2-C3-C4 -63°; C2-C3-C4-C5 87°; O1-C2-C7-F8 -63°	2.17

**O[C@H](C[C@@H]1CO1)C1CC1**

conformer	shape	ΔE (kcal/mol)
1	H10-O1-C2-C3 -42°; O1-C2-C3-C4 63°; C2-C3-C4-C5 27°; O1-C2-C7-C8 41°; hydrogen bond O1-H···O6 1.93 Å	0.00
2	H10-O1-C2-C3 -45°; O1-C2-C3-C4 64°; C2-C3-C4-C5 30°; O1-C2-C7-C8 -81°; hydrogen bond O1-H···O6 1.95 Å	0.12
3	H10-O1-C2-C3 35°; O1-C2-C3-C4 -68°; C2-C3-C4-C5 131°; O1-C2-C7-C8 -35°; hydrogen bond O1-H···O6 2.01 Å	0.13
4	H10-O1-C2-C3 175°; O1-C2-C3-C4 63°; C2-C3-C4-C5 144°; O1-C2-C7-C8 -152°	0.14
5	H10-O1-C2-C3 45°; O1-C2-C3-C4 -72°; C2-C3-C4-C5 127°; O1-C2-C7-C8 -83°; hydrogen bond O1-H···O6 2.05 Å	0.82

**O[C@H](C[C@H]1CO1)c1ccc(F)cc1**

conformer	shape	ΔE (kcal/mol)
1	H14-O1-C2-C3 -40°; O1-C2-C3-C4 69°; C2-C3-C4-C5 -129°; O1-C2-C7-C8 -148°; hydrogen bond O1-H···O6 1.98 Å	0.00
2	H14-O1-C2-C3 -179°; O1-C2-C3-C4 179°; C2-C3-C4-C5 -137°; O1-C2-C7-C8 -143°	0.50
3	H14-O1-C2-C3 176°; O1-C2-C3-C4 174°; C2-C3-C4-C5 92°; O1-C2-C7-C8 -136°	1.45
4	H14-O1-C2-C3 175°; O1-C2-C3-C4 75°; C2-C3-C4-C5 -19°; O1-C2-C7-C8 -134°	1.64
5	H14-O1-C2-C3 -59°; O1-C2-C3-C4 180°; C2-C3-C4-C5 -137°; O1-C2-C7-C8 -145°	1.72

**O[C@H](C[C@H]1CO1)c1ccccc1**

conformer	shape	ΔE (kcal/mol)
1	H13-O1-C2-C3 -37°; O1-C2-C3-C4 67°; C2-C3-C4-C5 -133°; O1-C2-C7-C8 26°; hydrogen bond O1-H···O6 2.01 Å	0.00
2	H13-O1-C2-C3 178°; O1-C2-C3-C4 179°; C2-C3-C4-C5 -138°; O1-C2-C7-C8 -142°	0.48
3	H13-O1-C2-C3 176°; O1-C2-C3-C4 174°; C2-C3-C4-C5 92°; O1-C2-C7-C8 -136°	1.26
4	H13-O1-C2-C3 50°; O1-C2-C3-C4 -61°; C2-C3-C4-C5 -41°; O1-C2-C7-C8 -1°; hydrogen bond O1-H···O6 1.94 Å	1.29
5	H13-O1-C2-C3 175°; O1-C2-C3-C4 75°; C2-C3-C4-C5 -18°; O1-C2-C7-C8 -141°	1.52